Electron affinities of radicals (calculated, gas phase, 298.15 K, from a machine-learned potential, ±2 kJ/mol)

{"radical": "[NH]C1COC([N+](=O)[O-])C1", "anion": "[NH-]C1COC([N+](=O)[O-])C1", "electron_affinity_kj_per_mol": 154.1}
{"radical": "CC(=O)CCC(=O)OP([O])(=O)O", "anion": "CC(=O)CCC(=O)OP(=O)([O-])O", "electron_affinity_kj_per_mol": 459.1}
{"radical": "[CH2]S(=O)(=O)C1CN(C2CC2)CCO1", "anion": "[CH2-]S(=O)(=O)C1CN(C2CC2)CCO1", "electron_affinity_kj_per_mol": 220.5}
{"radical": "CS(=O)(=O)[C]1CN(C2CC2)CCO1", "anion": "CS(=O)(=O)[C-]1CN(C2CC2)CCO1", "electron_affinity_kj_per_mol": 159.5}
{"radical": "CN(CCl)C(=O)[CH]C(N)=O", "anion": "CN(CCl)C(=O)[CH-]C(N)=O", "electron_affinity_kj_per_mol": 284.9}
{"radical": "CN(CCl)C(=O)CC([NH])=O", "anion": "CN(CCl)C(=O)CC([NH-])=O", "electron_affinity_kj_per_mol": 332.9}
{"radical": "COC(=O)[C](N)C(=O)NCC#N", "anion": "COC(=O)[C-](N)C(=O)NCC#N", "electron_affinity_kj_per_mol": 195.9}
{"radical": "COC(=O)C(N)C(=O)[N]CC#N", "anion": "COC(=O)C(N)C(=O)[N-]CC#N", "electron_affinity_kj_per_mol": 365.6}
{"radical": "COC(=O)C(N)C(=O)N[CH]C#N", "anion": "COC(=O)C(N)C(=O)N[CH-]C#N", "electron_affinity_kj_per_mol": 151.0}
{"radical": "C[Si](C)(C)[C](O)C(=O)CS(C)(=O)=O", "anion": "C[Si](C)(C)[C-](O)C(=O)CS(C)(=O)=O", "electron_affinity_kj_per_mol": 221.3}
{"radical": "C[Si](C)(C)C([O])C(=O)CS(C)(=O)=O", "anion": "C[Si](C)(C)C([O-])C(=O)CS(C)(=O)=O", "electron_affinity_kj_per_mol": 250.7}
{"radical": "C[Si](C)(C)C(O)C(=O)[CH]S(C)(=O)=O", "anion": "C[Si](C)(C)C(O)C(=O)[CH-]S(C)(=O)=O", "electron_affinity_kj_per_mol": 337.5}
{"radical": "[CH2]S(=O)(=O)CC(=O)C(O)[Si](C)(C)C", "anion": "[CH2-]S(=O)(=O)CC(=O)C(O)[Si](C)(C)C", "electron_affinity_kj_per_mol": 272.5}
{"radical": "[C]#Cc1cccc(NC(=O)C[N+](=O)[O-])c1", "anion": "[C-]#Cc1cccc(NC(=O)C[N+](=O)[O-])c1", "electron_affinity_kj_per_mol": 332.2}
{"radical": "C#Cc1cccc([N]C(=O)C[N+](=O)[O-])c1", "anion": "C#Cc1cccc([N-]C(=O)C[N+](=O)[O-])c1", "electron_affinity_kj_per_mol": 338.4}
{"radical": "[O]C1CCCCC1[N+](=O)[O-]", "anion": "O=[N+]([O-])C1CCCCC1[O-]", "electron_affinity_kj_per_mol": 258.2}
{"radical": "CCC[N]C(=O)CCN", "anion": "CCC[N-]C(=O)CCN", "electron_affinity_kj_per_mol": 267.6}
{"radical": "CCCNC(=O)[CH]CN", "anion": "CCCNC(=O)[CH-]CN", "electron_affinity_kj_per_mol": 146.5}